Calculated forces (±0.009 eV/Å), one bond to hydrogen stretched or pressed. Atoms in the order of the SMILES, hydrogens last

molecule	bond	relaxed length (Å)	length (Å)	force on H, away from its neighbour (eV/Å)	energy above the relaxed shape (eV)
C#CCCC(O)(OC)OC	C4–H15	1.088	1.305	-3.993	0.531